# Conformers, calculated (gas phase, atoms numbered as in the SMILES, hydrogens last, machine-learned potential, ±0.1 kcal/mol)

## FC(F)/C=C/C=C/C=C\[C@@H]1CO1

conformer: shape, energy above the lowest (kcal/mol)
1: F1-C2-C4-C5 120°; C4-C5-C6-C7 178°; C6-C7-C8-C9 177°; C8-C9-C10-C11 -149°, 0.00
2: F1-C2-C4-C5 121°; C4-C5-C6-C7 179°; C6-C7-C8-C9 179°; C8-C9-C10-C11 76°, 0.67
3: F1-C2-C4-C5 121°; C4-C5-C6-C7 5°; C6-C7-C8-C9 178°; C8-C9-C10-C11 -149°, 3.14
4: F1-C2-C4-C5 126°; C4-C5-C6-C7 -179°; C6-C7-C8-C9 35°; C8-C9-C10-C11 -136°, 3.16
5: F1-C2-C4-C5 6°; C4-C5-C6-C7 179°; C6-C7-C8-C9 -37°; C8-C9-C10-C11 176°, 3.70

## N[C@@](O)(C[SiH3])C1CC1

1: H9-N1-C2-O3 58°; N1-C2-O3-H11 83°; N1-C2-C4-Si5 47°; N1-C2-C6-C7 89°, 0.00
2: H9-N1-C2-O3 71°; N1-C2-O3-H11 -51°; N1-C2-C4-Si5 -71°; N1-C2-C6-C7 88°, 0.05
3: H9-N1-C2-O3 -50°; N1-C2-O3-H11 -62°; N1-C2-C4-Si5 69°; N1-C2-C6-C7 -29°, 0.57
4: H9-N1-C2-O3 -170°; N1-C2-O3-H11 -61°; N1-C2-C4-Si5 -70°; N1-C2-C6-C7 -30°, 0.76
5: H9-N1-C2-O3 -87°; N1-C2-O3-H11 -28°; N1-C2-C4-Si5 -177°; N1-C2-C6-C7 74°, 0.80